**Computed conformers (gas phase, atoms numbered as in the SMILES, hydrogens last, from a machine-learned potential, ±0.4 kJ/mol)**

C[C@H](CCCO)OC(=O)CCl:

conformer,shape,ΔE (kJ/mol)
1,C1-C2-C3-C4 179°; C2-C3-C4-C5 -79°; C3-C4-C5-O6 56°; C4-C5-O6-H22 49°; C1-C2-O7-C8 -136°; hydrogen bond O6-H···O9 2.00 Å,0.0
2,C1-C2-C3-C4 179°; C2-C3-C4-C5 -177°; C3-C4-C5-O6 61°; C4-C5-O6-H22 68°; C1-C2-O7-C8 -85°,5.0

NCc1c[nH]c([N+](=O)[O-])n1:

conformer,shape,ΔE (kJ/mol)
1,H11-N1-C2-C3 74°; N1-C2-C3-C4 17°; N5-C6-N7-O8 0°,0.0
2,H11-N1-C2-C3 57°; N1-C2-C3-C4 121°; N5-C6-N7-O8 1°,0.9
3,H11-N1-C2-C3 -173°; N1-C2-C3-C4 -115°; N5-C6-N7-O8 179°,3.0
4,H11-N1-C2-C3 57°; N1-C2-C3-C4 -179°; N5-C6-N7-O8 -180°,6.5

16
NCc1c[nH]c([N+](=O)[O-])n1 conformer 1, 0.0 kJ/mol
N 2.5531 -0.0300 -1.1326
C 1.5826 0.9584 -0.6700
C 0.3880 0.2686 -0.1013
C 0.2790 -1.0437 0.2986
N -1.0020 -1.1817 0.7612
C -1.5804 0.0278 0.6177
N -2.9525 0.2126 1.0125
O -3.5117 -0.7852 1.4691
O -3.4514 1.3100 0.8726
N -0.7954 0.9318 0.1031
H 2.2325 -0.4547 -1.9930
H 3.4348 0.4175 -1.3389
H 2.0540 1.5551 0.1117
H 1.2408 1.6566 -1.4391
H 0.9894 -1.8482 0.2954
H -1.4608 -1.9948 1.1330

16
NCc1c[nH]c([N+](=O)[O-])n1 conformer 2, 0.9 kJ/mol
N -2.6583 -0.4129 0.8658
C -1.5205 0.3473 1.3710
C -0.3146 0.3347 0.4855
C 0.3469 1.3887 -0.1016
N 1.3679 0.8351 -0.8271
C 1.2661 -0.4971 -0.6446
N 2.2095 -1.3770 -1.2881
O 3.0723 -0.8211 -1.9680
O 2.0904 -2.5724 -1.1196
N 0.2812 -0.8524 0.1285
H -2.3720 -1.3711 0.7090
H -2.9392 -0.0506 -0.0364
H -1.8311 1.3789 1.5355
H -1.2504 -0.0638 2.3433
H 0.1819 2.4499 -0.0636
H 2.0698 1.2837 -1.3898

16
NCc1c[nH]c([N+](=O)[O-])n1 conformer 3, 3.0 kJ/mol
N -0.7641 -2.5641 0.2097
C 0.2299 -1.7740 0.9362
C 0.3462 -0.4308 0.3046
C 1.4167 0.1414 -0.3401
N 0.9859 1.3698 -0.7624
C -0.2978 1.4673 -0.3618
N -1.0487 2.6600 -0.6604
O -2.2050 2.7191 -0.2978
O -0.4341 3.5331 -1.2735
N -0.7315 0.4217 0.2815
H -0.9358 -3.4351 0.6940
H -1.6402 -2.0564 0.1994
H -0.0096 -1.6388 1.9963
H 1.1933 -2.2793 0.8762
H 2.4109 -0.2159 -0.5346
H 1.4838 2.0821 -1.2675

16
NCc1c[nH]c([N+](=O)[O-])n1 conformer 4, 6.5 kJ/mol
N 2.1223 -1.0890 1.4965
C 0.7817 -1.5415 1.1763
C -0.0288 -0.6012 0.3192
C -1.3244 -0.7459 -0.1317
N -1.5925 0.3752 -0.8675
C -0.4722 1.1215 -0.8243
N -0.4302 2.3851 -1.5110
O 0.5922 3.0368 -1.4590
O -1.4622 2.6997 -2.1049
N 0.4923 0.5844 -0.1288
H 2.0726 -0.1919 1.9620
H 2.6315 -0.9122 0.6401
H 0.2471 -1.7218 2.1095
H 0.8552 -2.5065 0.6738
H -2.0512 -1.5255 0.0051
H -2.4332 0.6326 -1.3553

CSC[C@H](N)CN(C)C:

conformer,shape,ΔE (kJ/mol)
1,C1-S2-C3-C4 -75°; S2-C3-C4-N5 -65°; C3-C4-N5-H16 172°; C3-C4-C6-N7 -62°; C4-C6-N7-C8 -71°,0.0
2,C1-S2-C3-C4 -97°; S2-C3-C4-N5 55°; C3-C4-N5-H16 -62°; C3-C4-C6-N7 -180°; C4-C6-N7-C8 -163°,0.8
3,C1-S2-C3-C4 175°; S2-C3-C4-N5 -174°; C3-C4-N5-H16 76°; C3-C4-C6-N7 177°; C4-C6-N7-C8 73°,1.4
4,C1-S2-C3-C4 94°; S2-C3-C4-N5 63°; C3-C4-N5-H16 -57°; C3-C4-C6-N7 -177°; C4-C6-N7-C8 -164°,2.2
5,C1-S2-C3-C4 -98°; S2-C3-C4-N5 -176°; C3-C4-N5-H16 75°; C3-C4-C6-N7 176°; C4-C6-N7-C8 71°,2.6